Enthalpies of isomers of C8H9FN2O3 (computed, gas phase, 298.15 K, machine-learned potential, ±1 kJ/mol)

| isomer | ΔH relative to the lowest isomer listed (kJ/mol) |
| --- | --- |
| O=C(O)[C@@H]1CCCc2onnc2[C@H]1F | 1 |
| O=C(O)[C@@H]1CCCc2onnc2[C@@H]1F | 0 |